Calculated positions (Å), a relaxed molecule. Atoms in the order of the SMILES, hydrogens last

19
C6H8F2O3
C 2.324 1.719 2.033
C 1.529 0.517 1.633
O 1.371 -0.476 2.302
O 0.982 0.671 0.412
C 0.223 -0.474 -0.041
O -0.890 -0.680 0.750
C -0.132 -0.163 -1.458
C -1.269 -0.393 -2.111
C -2.517 -1.033 -1.605
F -2.829 -2.070 -2.437
F -3.542 -0.141 -1.705
H 3.098 1.910 1.293
H 2.766 1.553 3.008
H 1.670 2.588 2.059
H 0.902 -1.329 0.011
H -0.556 -0.985 1.603
H 0.683 0.297 -2.003
H -1.335 -0.107 -3.153
H -2.477 -1.402 -0.590

Bonds of each atom but hydrogen, with their lengths:
C1: C2 1.496, H12 1.088, H13 1.083, H14 1.088
C2: C1 1.496, O3 1.208, O4 1.347
O3: C2 1.208
O4: C2 1.347, C5 1.446
C5: O4 1.446, O6 1.381, C7 1.494, H15 1.093
O6: C5 1.381, H16 0.965
C7: C5 1.494, C8 1.331, H17 1.083
C8: C7 1.331, C9 1.491, H18 1.083
C9: C8 1.491, F10 1.366, F11 1.362, H19 1.081
F10: C9 1.366
F11: C9 1.362

Double bonds: C2=O3, C7=C8

SMILES: CC(=O)O[C@@H](O)/C=C\C(F)F